A distorted molecule, calculated positions (Å), displacements from the relaxed shape (Å), forces (eV/Å, ±0.009) and work on the way back, half of force times distance (eV). Atoms in the order of the SMILES, hydrogens last

**OCCO/C=C\C1CCC1**

atom x y z dx dy dz Fx Fy Fz work
O1 -0.555 1.517 -3.665 -0.018 0.019 -0.028 2.289 0.040 2.523 0.056
C2 -1.594 0.651 -3.289 0.035 -0.030 -0.020 -2.265 2.467 0.648 0.083
C3 -1.170 -0.569 -2.603 -0.004 0.030 0.020 0.391 -2.669 -0.914 0.050
O4 -0.469 -0.239 -1.431 0.005 -0.011 0.006 -0.480 0.935 -0.264 0.007
C5 0.216 -1.246 -0.866 0.002 0.000 -0.022 0.570 -0.431 1.186 0.012
C6 0.643 -1.169 0.411 -0.016 0.001 0.000 -0.105 -0.062 -1.114 -0.001
C7 0.457 -0.015 1.311 0.005 0.011 -0.021 -0.665 -0.380 0.692 0.011
C8 -0.051 -0.289 2.746 0.001 0.019 -0.025 0.534 -0.660 0.652 0.014
C9 0.864 0.829 3.300 -0.007 0.005 0.029 -0.112 -0.547 -2.369 0.035
C10 1.674 0.630 1.955 -0.017 -0.022 -0.020 1.046 1.472 0.396 0.029
H11 0.041 1.601 -2.816 0.040 -0.008 0.033 -1.669 -0.162 -2.524 0.074
H12 -2.179 0.470 -4.198 -0.004 0.018 -0.015 0.229 -0.352 0.276 0.006
H13 -2.298 1.228 -2.582 0.003 0.020 0.005 0.749 -0.784 -0.838 0.009
H14 -2.041 -1.262 -2.393 -0.024 -0.021 -0.014 0.748 0.851 -0.065 0.017
H15 -0.487 -1.131 -3.303 0.002 0.003 -0.009 -0.442 0.342 0.667 0.003
H16 0.421 -2.094 -1.511 0.022 0.015 -0.038 -0.012 -0.040 0.089 0.002
H17 1.227 -1.998 0.769 -0.004 0.017 -0.005 0.138 -0.224 0.111 0.002
H18 -0.195 0.725 0.884 -0.018 -0.006 0.021 -0.116 0.389 -0.433 0.005
H19 0.297 -1.264 3.092 -0.004 0.018 -0.020 0.216 -0.035 -0.076 0.000
H20 -1.094 -0.274 2.977 0.026 -0.044 0.019 -0.800 0.287 -0.104 0.018
H21 1.362 0.702 4.222 -0.019 0.015 0.001 0.460 -0.186 0.922 0.005
H22 0.356 1.773 3.247 0.006 -0.007 -0.033 -0.206 0.516 0.186 0.005
H23 2.503 -0.075 2.073 0.011 0.001 -0.038 -0.201 0.000 0.044 0.002
H24 2.081 1.557 1.478 -0.012 0.019 -0.010 -0.301 -0.767 0.309 0.007

Sum of the work: 0.453 eV. Energy above the relaxed shape: 0.469 eV